## Calculated tautomeric equilibria (gas phase, 298.15 K, ±1 to 3 kJ/mol)

tautomer A: tautomer B | ΔH (A to B) (kJ/mol) | ΔG (A to B) (kJ/mol)
OC(=S)C[SiH3]: O=C(S)C[SiH3] | -13 | -14
OC(S)=C[SiH3]: O=C(S)C[SiH3] | -65 | -63
OC(S)=Cc1ccc(C(F)(F)F)cc1: O=C(S)Cc1ccc(C(F)(F)F)cc1 | -57 | -57
OC(=S)Cc1ccc(C(F)(F)F)cc1: O=C(S)Cc1ccc(C(F)(F)F)cc1 | -17 | -19
OC(=S)Cc1ccc(Cl)cc1: O=C(S)Cc1ccc(Cl)cc1 | -17 | -18
OC(S)=Cc1ccc(Cl)cc1: O=C(S)Cc1ccc(Cl)cc1 | -58 | -58
OC(=S)Cc1ccc(F)cc1: O=C(S)Cc1ccc(F)cc1 | -17 | -19
OC(S)=Cc1ccc(F)cc1: O=C(S)Cc1ccc(F)cc1 | -59 | -58
C#CC=C(O)SCCC: C#CCC(=O)SCCC | -46 | -48
C#CC=C(O)SCCOC: C#CCC(=O)SCCOC | -40 | -43
C#CCC=C(O)SC: C#CCCC(=O)SC | -84 | -84
C#CCC=C(O)SCC(N)=O: C#CCCC(=O)SCC(N)=O | -72 | -70
C#CCCC(=O)SC=C(N)O: C#CCCC(=O)SCC(N)=O | -87 | -85
C#CCCC(=O)SCC(=N)O: C#CCCC(=O)SCC(N)=O | -56 | -53
C#CCC=C(O)SC=C(N)O: C#CCCC(=O)SCC(N)=O | -151 | -150
C#CCCSC(O)=Cc1ccc(OC)cc1: C#CCCSC(=O)Cc1ccc(OC)cc1 | -66 | -64
C#CCCSC(=C)O: C#CCCSC(C)=O | -84 | -90
C#CCSC(O)=CCC: C#CCSC(=O)CCC | -75 | -74
C#CCSC(O)=CS(C)(=O)=O: C#CCSC(=O)CS(C)(=O)=O | -44 | -48